Calculated geometry and vibrations (isolated molecules, Å, at the energy minimum):

C#CC/N=C\C(C)=O, C6H7NO

Vibrational wavenumbers, cm⁻¹: 13, 98, 124, 132, 218, 299, 321, 340, 422, 531, 585, 643, 668, 694, 832, 852, 959, 979, 1000, 1015, 1050, 1209, 1256, 1365, 1394, 1411, 1434, 1472, 1482, 1672, 1764, 2185, 3043, 3051, 3091, 3107, 3112, 3171, 3466
Zero-point energy: 301.8 kJ/mol
Entropy at 298.15 K (vibrations below 60 cm^-1 counted as 60): 385.9 J/(mol K)
Rotational constants (GHz): 7.514, 0.926, 0.840

15
C#CC/N=C\C(C)=O
H 0.1391 2.1031 2.4794
C -1.1818 -1.5327 -2.1778
H 0.5305 -1.5929 -0.9637
C 0.6889 0.4382 1.2604
H -2.3483 -2.2780 -3.9710
C -1.8012 -1.9333 -3.1295
H 1.3022 0.9801 3.2297
C -0.4305 -1.0787 -1.0075
N -0.2058 0.3641 -1.0761
H 1.8133 2.1179 1.9559
C 1.0100 1.4694 2.3068
H 0.4087 2.0636 -0.2018
H -0.9588 -1.3564 -0.0951
C 0.2779 0.9898 -0.0806
O 0.7558 -0.7542 1.4710

F/C=C\C=C/[SiH3], C4H7FSi

Vibrational wavenumbers, cm⁻¹: 52, 70, 148, 202, 278, 447, 454, 614, 659, 734, 771, 773, 813, 930, 954, 960, 973, 999, 1025, 1113, 1241, 1270, 1372, 1440, 1612, 1701, 2249, 2252, 2259, 3126, 3165, 3208, 3236
Zero-point energy: 245.8 kJ/mol
Entropy at 298.15 K (vibrations below 60 cm^-1 counted as 60): 362.5 J/(mol K)
Rotational constants (GHz): 10.295, 1.078, 0.987

13
F/C=C\C=C/[SiH3]
Si -2.0577 -0.7519 -0.4150
C -1.0841 0.4175 0.6479
H -1.6614 0.9920 1.3669
H 3.2704 -0.1890 -0.8108
H -3.1004 -0.0016 -1.1423
H -2.7252 -1.7587 0.4338
H 0.8931 -0.7274 -0.9402
F 3.0422 1.1629 0.6695
C 2.5213 0.2693 -0.1846
C 1.2151 0.0083 -0.2180
H -1.2055 -1.4504 -1.3956
C 0.2430 0.6513 0.6472
H 0.6492 1.3778 1.3412